## Computed geometry and vibrations of CC(C)(C)N1CCN(C(N)=O)CC1, C9H19N3O (gas phase, Å, at the energy minimum)

32
C9H19N3O
C 0.5862 1.3350 -2.3387
C 0.1015 1.7622 -0.9494
C 1.1319 2.7006 -0.3213
C -1.2031 2.5463 -1.0885
N -0.1271 0.6190 -0.0309
C 1.0679 -0.1526 0.2798
C 0.7992 -1.1183 1.4238
N -0.3214 -1.9752 1.1013
C -0.4400 -3.2834 1.4820
N 0.6652 -3.8340 2.1205
O -1.4218 -3.9610 1.2277
C -1.5079 -1.2733 0.6509
C -1.1606 -0.3145 -0.4702
H 1.5335 0.7988 -2.2840
H -0.1431 0.6962 -2.8362
H 0.7386 2.2148 -2.9642
H 0.8566 2.9255 0.7091
H 1.1636 3.6323 -0.8845
H 2.1376 2.2842 -0.3336
H -1.0079 3.4843 -1.6068
H -1.6139 2.7702 -0.1042
H -1.9522 2.0096 -1.6671
H 1.8698 0.5128 0.5883
H 1.4181 -0.7366 -0.5855
H 0.5978 -0.5431 2.3354
H 1.6911 -1.7229 1.5700
H 0.4386 -4.7404 2.4930
H 1.1696 -3.2504 2.7642
H -1.9397 -0.7042 1.4814
H -2.2270 -2.0160 0.3198
H -0.8394 -0.8974 -1.3466
H -2.0617 0.2315 -0.7354

Harmonic vibrations (cm^-1): 18, 25, 103, 123, 149, 208, 244, 253, 262, 278, 295, 301, 344, 354, 401, 414, 452, 472, 488, 490, 528, 567, 586, 627, 740, 764, 786, 831, 872, 928, 943, 958, 980, 987, 1017, 1045, 1050, 1084, 1098, 1104, 1135, 1174, 1190, 1240, 1249, 1249, 1265, 1305, 1314, 1335, 1347, 1371, 1390, 1397, 1405, 1420, 1426, 1430, 1482, 1485, 1490, 1491, 1494, 1502, 1504, 1508, 1512, 1518, 1534, 1635, 1750, 2945, 2953, 2994, 3007, 3036, 3039, 3044, 3110, 3112, 3117, 3117, 3118, 3120, 3125, 3131, 3135, 3146, 3584, 3696
Zero-point energy: 7.826 eV
Entropy at 298.15 K (vibrations below 60 cm^-1 counted as 60): 478.6 J/(mol K)
Rotational constants (GHz): 1.939, 0.407, 0.371